**Effects of one substituent (computed, gas phase, 298.15 K, from a machine-learned potential, ±0.5 kcal/mol)**

Bond dissociation enthalpy

substituent    molecule           product                    bond dissociation enthalpy (kcal/mol)
ethynyl        C#Cc1cccc(S)c1     C#Cc1cc[c]c(S)c1 + [H]     113.2
dimethylamino  CN(C)c1cccc(S)c1   CN(C)c1cc[c]c(S)c1 + [H]   114.0
isopropyl      CC(C)c1cccc(S)c1   CC(C)c1cc[c]c(S)c1 + [H]   113.1
carbamoyl      NC(=O)c1cccc(S)c1  NC(=O)c1cc[c]c(S)c1 + [H]  113.0
acetyl         CC(=O)c1cccc(S)c1  CC(=O)c1cc[c]c(S)c1 + [H]  113.3

substituent      molecule        product                  bond dissociation enthalpy (kcal/mol)
H                CC#CCCO         [CH3] + [C]#CCCO         125.2
aminomethyl      NCCC#CCCO       [CH2]CN + [C]#CCCO       125.5
carbamoyl        NC(=O)CC#CCCO   [CH2]C(N)=O + [C]#CCCO   122.0
methoxycarbonyl  COC(=O)CC#CCCO  [CH2]C(=O)OC + [C]#CCCO  120.3
methoxy          COCC#CCCO       [CH2]OC + [C]#CCCO       119.1

Deprotonation enthalpy

substituent      molecule            product                 deprotonation enthalpy (kcal/mol)
cyano            N#CCNC(=O)NCCl      N#C[CH-]NC(=O)NCCl      348.1
formyl           O=CCNC(=O)NCCl      O=C[CH-]NC(=O)NCCl      339.6
carbamoyl        NC(=O)CNC(=O)NCCl   NC(=O)[CH-]NC(=O)NCCl   355.0
methoxycarbonyl  COC(=O)CNC(=O)NCCl  COC(=O)[CH-]NC(=O)NCCl  351.0
carboxy          O=C(O)CNC(=O)NCCl   O=C(O)[CH-]NC(=O)NCCl   351.0